## Bond dissociation enthalpies, calculated (isolated molecules, 298.15 K, ±0.02 eV)

### CC(=O)NCNC(=O)CC(=O)O

| bond | radicals formed | bond dissociation enthalpy (eV) |
| --- | --- | --- |
| C-C | CC(=O)NCN[C]=O + [CH2]C(=O)O | 3.657 |
| C-C | [CH2]C(=O)NCNC(C)=O + O=[C]O | 3.831 |
| C-C | [CH3] (methyl radical) + O=[C]NCNC(=O)CC(=O)O | 3.858 |
| C-H | CC(=O)N[CH]NC(=O)CC(=O)O + [H] (hydrogen atom) | 3.971 |
| C-H | CC(=O)NCNC(=O)[CH]C(=O)O + [H] (hydrogen atom) | 4.010 |
| C-N | CC([NH])=O + [CH2]NC(=O)CC(=O)O | 4.054 |
| C-N | [CH2]NC(C)=O + [NH]C(=O)CC(=O)O | 4.144 |
| C-N | C[C]=O (acetyl radical) + [NH]CNC(=O)CC(=O)O | 4.257 |
| C-H | [CH2]C(=O)NCNC(=O)CC(=O)O + [H] (hydrogen atom) | 4.262 |
| C-N | CC(=O)NC[NH] + O=[C]CC(=O)O | 4.412 |
| C-O | CC(=O)NCNC(=O)C[C]=O + [OH] (hydroxyl radical) | 4.770 |
| N-H | CC(=O)[N]CNC(=O)CC(=O)O + [H] (hydrogen atom) | 4.778 |
| N-H | CC(=O)NC[N]C(=O)CC(=O)O + [H] (hydrogen atom) | 4.821 |
| O-H | CC(=O)NCNC(=O)CC([O])=O + [H] (hydrogen atom) | 4.824 |

### Fc1cccc(CCl)c1

| bond | radicals formed | bond dissociation enthalpy (eV) |
| --- | --- | --- |
| C-Cl | [CH2]c1cccc(F)c1 + [Cl] (chlorine atom) | 3.088 |
| C-H | Fc1cccc([CH]Cl)c1 + [H] (hydrogen atom) | 3.745 |
| C-C | Fc1c[c]ccc1 + [CH2]Cl | 4.362 |
| C-H | Fc1c[c]cc(CCl)c1 + [H] (hydrogen atom) | 4.910 |
| C-H | Fc1cc[c]c(CCl)c1 + [H] (hydrogen atom) | 4.950 |
| C-H | Fc1[c]ccc(CCl)c1 + [H] (hydrogen atom) | 5.009 |
| C-H | Fc1[c]c(CCl)ccc1 + [H] (hydrogen atom) | 5.019 |
| C-F | [F] (fluorine atom) + ClCc1c[c]ccc1 | 5.482 |

### CC(CN)NC(=O)c1ccccc1

| bond | radicals formed | bond dissociation enthalpy (eV) |
| --- | --- | --- |
| C-C | C[CH]NC(=O)c1ccccc1 + [CH2]N | 3.383 |
| C-C | [CH3] (methyl radical) + NC[CH]NC(=O)c1ccccc1 | 3.594 |
| C-N | [CH2]C(C)NC(=O)c1ccccc1 + [NH2] (amino radical) | 3.825 |
| C-H | CC([CH]N)NC(=O)c1ccccc1 + [H] (hydrogen atom) | 3.994 |
| C-H | C[C](CN)NC(=O)c1ccccc1 + [H] (hydrogen atom) | 4.028 |
| C-N | C[CH]CN + [NH]C(=O)c1ccccc1 | 4.220 |
| C-N | CC([NH])CN + O=[C]c1ccccc1 | 4.233 |
| N-H | CC(C[NH])NC(=O)c1ccccc1 + [H] (hydrogen atom) | 4.342 |
| C-C | CC(CN)N[C]=O + [c]1ccccc1 (phenyl radical) | 4.385 |
| C-H | [CH2]C(CN)NC(=O)c1ccccc1 + [H] (hydrogen atom) | 4.443 |
| N-H | CC(CN)[N]C(=O)c1ccccc1 + [H] (hydrogen atom) | 4.633 |
| C-H | CC(CN)NC(=O)c1[c]cccc1 + [H] (hydrogen atom) | 4.815 |
| C-H | CC(CN)NC(=O)c1c[c]ccc1 + [H] (hydrogen atom) | 4.883 |
| C-H | CC(CN)NC(=O)c1cc[c]cc1 + [H] (hydrogen atom) | 4.889 |

### CCc1cccnc1F

| bond | radicals formed | bond dissociation enthalpy (eV) |
| --- | --- | --- |
| C-C | [CH3] (methyl radical) + [CH2]c1cccnc1F | 3.382 |
| C-H | C[CH]c1cccnc1F + [H] (hydrogen atom) | 3.795 |
| C-H | [CH2]Cc1cccnc1F + [H] (hydrogen atom) | 4.439 |
| C-C | [CH2]C (ethyl radical) + Fc1[c]cccn1 | 4.560 |
| C-H | CCc1cc[c]nc1F + [H] (hydrogen atom) | 4.728 |
| C-H | CCc1[c]ccnc1F + [H] (hydrogen atom) | 4.889 |
| C-H | CCc1c[c]cnc1F + [H] (hydrogen atom) | 4.962 |
| C-F | CCc1[c]nccc1 + [F] (fluorine atom) | 5.481 |